Reaction enthalpies from bond strengths, computed (gas phase, 298.15 K, bond dissociation enthalpies in kcal/mol, from a machine-learned potential, ±0.4 kcal/mol)

O=C=CC1CC1 + hydrogen peroxide, OO → hydroxycyclopropane, OC1CC1 + O=C=CO; broken C-C in O=C=CC1CC1 101.4, O-O in hydrogen peroxide, OO 50.1; formed C-O in hydroxycyclopropane, OC1CC1 102.7, C-O in O=C=CO 87.1; ΔH 151.5 - 189.8 = -38.3 kcal/mol

O=C=CC=O + chloromethane, CCl → CC(=O)C=C=O + hydrogen chloride, Cl; broken C-H in O=C=CC=O 89.2, C-Cl in chloromethane, CCl 83.6; formed C-C in CC(=O)C=C=O 84.2, H-Cl in hydrogen chloride, Cl 103.0; ΔH 172.8 - 187.2 = -14.4 kcal/mol

O=C=CCC(=O)O + chlorine, ClCl → O=C=CC(Cl)C(=O)O + hydrogen chloride, Cl; broken C-H in O=C=CCC(=O)O 80.6, Cl-Cl in chlorine, ClCl 57.8; formed C-Cl in O=C=CC(Cl)C(=O)O 60.9, H-Cl in hydrogen chloride, Cl 103.0; ΔH 138.4 - 163.9 = -25.5 kcal/mol

O=C=CCF + hydrogen chloride, Cl → FCCl + ketene, C=C=O; broken C-C in O=C=CCF 94.7, Cl-H in hydrogen chloride, Cl 103.0; formed C-Cl in FCCl 84.9, C-H in ketene, C=C=O 106.0; ΔH 197.7 - 190.9 = 6.8 kcal/mol